## Calculated torsional energies (isolated molecules, the rest relaxed at each angle, atoms numbered as in the SMILES, hydrogens last, machine-learned potential, ±0.4 kJ/mol)

### CC(C)(C)c1ccno1

C1-C2-C5-C6 angle (degrees): relative energy (kJ/mol)
- 0: 0.0
- 60: 6.6
- 120: 0.0
- 180: 6.6
- 240: 0.0
- 300: 6.6

### C=C(C)c1ccno1

C1-C2-C4-C5 angle (degrees): relative energy (kJ/mol)
- 0: 4.0
- 60: 11.4
- 120: 15.1
- 180: 0.0
- 240: 15.1
- 300: 11.4

### N=C(F)Cc1ccccc1

N1-C2-C4-C5 angle (degrees): relative energy (kJ/mol)
- 0: 0.0
- 60: 12.6
- 120: 8.4
- 180: 18.2
- 240: 8.4
- 300: 12.6

### C[C@H]1C=C[C@@H](c2ccc([N+](=O)[O-])cc2)C=C1

C4-C5-C6-C7 angle (degrees): relative energy (kJ/mol)
- 0: 8.2
- 60: 0.0
- 120: 6.4
- 180: 8.2
- 240: 0.0
- 300: 6.3

### C[C@@H](C#N)C(N)=O

C1-C2-C5-N6 angle (degrees): relative energy (kJ/mol)
- 0: 18.6
- 60: 19.4
- 120: 13.7
- 180: 5.2
- 240: 0.0
- 300: 9.9

### C[C@@H](Br)C(N)=O

C1-C2-C4-N5 angle (degrees): relative energy (kJ/mol)
- 0: 17.0
- 60: 21.0
- 120: 10.9
- 180: 2.2
- 240: 0.3
- 300: 4.5